**Tautomers, calculated (isolated molecules, 298.15 K, machine-learned potential, ±2 kJ/mol)**

tautomer A	tautomer B	ΔH (A to B) (kJ/mol)	ΔG (A to B) (kJ/mol)	B at equilibrium (%)
COC(O)=C1CCCC1OS(C)(=O)=O	COC(=O)C1CCCC1OS(C)(=O)=O	-85	-86	>99
COC(O)=C1CCCC1SC	COC(=O)C1CCCC1SC	-92	-92	>99